Computed geometry and vibrations of C[C@H]1CC[C@]2(B(O)O)NC[C@@H]2C1, C8H16BNO2 (gas phase, Å, at the energy minimum):

28
C[C@H]1CC[C@]2(B(O)O)NC[C@@H]2C1 C8H16BNO2
C -0.4527 -1.4170 0.9528
C 0.8019 -1.4448 0.0868
C -1.4563 -0.4275 0.3662
H -1.3478 -3.1815 0.0921
H -0.1603 -1.0769 1.9533
O 0.7987 0.1913 -2.8998
H 1.4908 -2.2077 0.4554
H 0.8347 0.4802 -3.8145
H -0.3881 -3.5051 1.5360
H 0.6539 3.1064 -1.7445
H -1.1096 2.7182 1.4085
C 0.5983 1.0217 -0.4874
H -2.3110 -0.3097 1.0391
C 1.4882 -0.0836 0.0946
H 0.5328 -1.7204 -0.9373
C -0.4283 1.9141 1.1349
N 0.6979 2.3275 0.2591
B 0.7221 1.2500 -2.0438
C -1.0792 -2.7975 1.0780
H -1.8483 -0.8655 -0.5575
O 0.7136 2.5231 -2.5162
H -1.5365 1.4620 -0.6477
H 2.4329 -0.1275 -0.4509
H 1.7338 0.1653 1.1327
H -1.9856 -2.7672 1.6836
C -0.8740 0.9330 0.0398
H -0.1007 1.3941 2.0395
H 1.5790 2.4451 0.7471

Harmonic vibrations (cm^-1): 66, 75, 120, 164, 179, 239, 260, 291, 300, 319, 350, 391, 431, 495, 513, 565, 575, 658, 684, 698, 782, 793, 824, 841, 914, 938, 947, 968, 995, 1008, 1021, 1028, 1038, 1049, 1090, 1096, 1115, 1160, 1171, 1184, 1191, 1220, 1256, 1288, 1302, 1313, 1330, 1338, 1360, 1367, 1384, 1396, 1410, 1415, 1429, 1452, 1480, 1494, 1501, 1504, 1507, 1525, 2996, 3006, 3009, 3023, 3024, 3027, 3050, 3054, 3064, 3073, 3096, 3100, 3107, 3491, 3688, 3849
Zero-point energy: 155.0 kcal/mol
Entropy at 298.15 K (vibrations below 60 cm^-1 counted as 60): 438.2 J/(mol K)
Rotational constants (GHz): 1.467, 0.715, 0.594